Reaction energies, computed (gas phase, 298.15 K, machine-learned potential, ±0.6 kcal/mol)

reaction	ΔH (kcal/mol)	Gibbs energy of reaction (kcal/mol)
C#CCCC(O)CO + methane (C) -> acetylene (C#C) + CCCC(O)CO	7.8	7.0
C=C(C)C(C)O + methane (C) -> C=C(C)CO + ethane (CC)	6.5	5.4
C=C(C)C(O)CC=O + hydrogen bromide (Br) -> CC(C)(Br)C(O)CC=O	-20.1	-8.5
C=C(C)CC(O)C(N)=O + hydrogen bromide (Br) -> CC(CBr)CC(O)C(N)=O	-13.6	-3.5
C=C(C)CC(O)Cl -> C=C(C)C=CCl + water (O)	10.5	-0.9
C=CC(O)CC -> C=CC=CC + water (O)	5.4	-5.6
C=CC(O)CS(C)(=O)=O + chlorine (ClCl) -> C=CC(O)(Cl)CS(C)(=O)=O + hydrogen chloride (Cl)	-32.0	-30.8
C=CCC(C)O + water (O) -> CC(O)CC(C)O	-13.0	-1.6
C=CCC(O)Br -> C=CCC(=O)Br + hydrogen ([H][H])	12.9	3.4
C=CCC(O)CB(O)O + bromine (BrBr) -> OB(O)CC(O)CC(Br)CBr	-28.4	-16.4
C=CCC(O)CC=O + chlorine (ClCl) -> C=CCC(O)C(Cl)C=O + hydrogen chloride (Cl)	-26.6	-26.5
C=CCC(O)CCC + chlorine (ClCl) -> C=CCC(O)CCCCl + hydrogen chloride (Cl)	-28.5	-27.5